Tautomeric equilibria, computed (isolated molecules, 298.15 K, from a machine-learned potential, ±0.014 eV)

tautomer A: tautomer B, ΔH (A to B) (eV), ΔG (A to B) (eV)
- CSNC=C(O)O: CSNCC(=O)O, -1.018, -1.012